**Calculated conformers of C[S@@](=O)[C@H](Cl)CC1CCC1 (isolated molecules, atoms numbered as in the SMILES, hydrogens last, from a machine-learned potential, ±0.4 kJ/mol)**

conformer	shape	energy above the lowest (kJ/mol)
1	C1-S2-C4-Cl5 70°; S2-C4-C6-C7 -160°; C4-C6-C7-C8 -76°	0.00
2	C1-S2-C4-Cl5 70°; S2-C4-C6-C7 -161°; C4-C6-C7-C8 74°	0.22
3	C1-S2-C4-Cl5 76°; S2-C4-C6-C7 -63°; C4-C6-C7-C8 -166°	3.47
4	C1-S2-C4-Cl5 -54°; S2-C4-C6-C7 -171°; C4-C6-C7-C8 171°	5.34
5	C1-S2-C4-Cl5 70°; S2-C4-C6-C7 -149°; C4-C6-C7-C8 -43°	5.54